Calculated vibrations of CNS(=O)(=O)c1ccc2nc(C(C)(C)C)cnc2c1, C13H17N3O2S (gas phase, harmonic)

Frequencies (harmonic, cm-1): 23, 34, 39, 76, 108, 126, 151, 176, 180, 202, 228, 236, 253, 281, 299, 320, 332, 346, 352, 368, 412, 418, 442, 472, 495, 508, 515, 527, 553, 578, 610, 625, 645, 710, 717, 801, 812, 832, 855, 858, 926, 938, 951, 954, 959, 967, 990, 994, 1051, 1053, 1089, 1100, 1125, 1152, 1161, 1171, 1198, 1219, 1246, 1250, 1267, 1294, 1333, 1363, 1391, 1394, 1395, 1401, 1430, 1434, 1443, 1462, 1485, 1488, 1496, 1500, 1507, 1507, 1515, 1515, 1524, 1531, 1596, 1612, 1652, 3027, 3030, 3031, 3035, 3104, 3106, 3108, 3113, 3122, 3130, 3133, 3163, 3198, 3200, 3212, 3213, 3582
Zero-point energy: 183.1 kcal/mol
Entropy at 298.15 K (vibrations below 60 cm^-1 counted as 60): 568.0 J/(mol K)
Rotational constants (GHz): 1.026, 0.152, 0.146